**Bonds broken and formed, computed (isolated molecules, 298.15 K, bond dissociation enthalpies in kJ/mol, ±1.9 kJ/mol)**

COC(C)CCF + N → CN + CC(O)CCF: ΔH 3.2 kJ/mol
  broken: C-O in COC(C)CCF 351.1, N-H in N 448.6
  formed: C-N in CN 352.4, O-H in CC(O)CCF 444.1